# Reaction thermochemistry, calculated (isolated molecules, 298.15 K, ±0.7 kcal/mol)

{"reaction": "COCOC + Cc1ccc(C)cc1 -> COCOCc1ccc(C)cc1 + methane, C", "type": "reverse of the exchange of groups with methane", "heat_of_reaction_kcal_per_mol": -4.7, "gibbs_energy_of_reaction_kcal_per_mol": -2.3, "log10_k": 1.7}
{"reaction": "COCOCc1ccc(C)c(Cl)c1 + hydrogen chloride, Cl -> COCOCc1ccc(C)cc1 + chlorine, ClCl", "type": "reverse of the chlorination of the aromatic ring", "heat_of_reaction_kcal_per_mol": 30.3, "gibbs_energy_of_reaction_kcal_per_mol": 29.1, "log10_k": -21.3}
{"reaction": "COCOCc1ccc(F)c(Cl)c1 + hydrogen chloride, Cl -> COCOCc1ccc(F)cc1 + chlorine, ClCl", "type": "reverse of the chlorination of the aromatic ring", "heat_of_reaction_kcal_per_mol": 26.7, "gibbs_energy_of_reaction_kcal_per_mol": 26.0, "log10_k": -19.1}
{"reaction": "COCOCc1ccc(F)c([N+](=O)[O-])c1 + water, O -> COCOCc1ccc(F)cc1 + nitric acid, O[N+](=O)[O-]", "type": "reverse of the nitration of the aromatic ring with nitric acid", "heat_of_reaction_kcal_per_mol": 23.1, "gibbs_energy_of_reaction_kcal_per_mol": 21.8, "log10_k": -15.9}
{"reaction": "COCOCc1ccccc1[N+](=O)[O-] + water, O -> COCOCc1ccccc1 + nitric acid, O[N+](=O)[O-]", "type": "reverse of the nitration of the aromatic ring with nitric acid", "heat_of_reaction_kcal_per_mol": 28.6, "gibbs_energy_of_reaction_kcal_per_mol": 26.8, "log10_k": -19.6}
{"reaction": "COCOCc1cccc(Cl)c1 + hydrogen chloride, Cl -> COCOCc1ccccc1 + chlorine, ClCl", "type": "reverse of the chlorination of the aromatic ring", "heat_of_reaction_kcal_per_mol": 29.5, "gibbs_energy_of_reaction_kcal_per_mol": 28.8, "log10_k": -21.1}
{"reaction": "COCOCc1cc(Cl)cs1 + hydrogen chloride, Cl -> COCOCc1cccs1 + chlorine, ClCl", "type": "reverse of the chlorination of the aromatic ring", "heat_of_reaction_kcal_per_mol": 27.6, "gibbs_energy_of_reaction_kcal_per_mol": 27.0, "log10_k": -19.8}
{"reaction": "COCOC + 2-methylthiophene, Cc1cccs1 -> COCOCc1cccs1 + methane, C", "type": "reverse of the exchange of groups with methane", "heat_of_reaction_kcal_per_mol": -4.6, "gibbs_energy_of_reaction_kcal_per_mol": -2.1, "log10_k": 1.6}
{"reaction": "COCOCc1ccncc1[N+](=O)[O-] + water, O -> COCOCc1ccncc1 + nitric acid, O[N+](=O)[O-]", "type": "reverse of the nitration of the aromatic ring with nitric acid", "heat_of_reaction_kcal_per_mol": 27.4, "gibbs_energy_of_reaction_kcal_per_mol": 25.4, "log10_k": -18.6}
{"reaction": "COCOCc1ccncc1Cl + hydrogen chloride, Cl -> COCOCc1ccncc1 + chlorine, ClCl", "type": "reverse of the chlorination of the aromatic ring", "heat_of_reaction_kcal_per_mol": 29.5, "gibbs_energy_of_reaction_kcal_per_mol": 28.7, "log10_k": -21.0}
{"reaction": "COCOc1ccc([N+](=O)[O-])cc1 + water, O -> COCOc1ccccc1 + nitric acid, O[N+](=O)[O-]", "type": "reverse of the nitration of the aromatic ring with nitric acid", "heat_of_reaction_kcal_per_mol": 31.6, "gibbs_energy_of_reaction_kcal_per_mol": 30.1, "log10_k": -22.1}
{"reaction": "ClCOCOc1ccccc1 + hydrogen chloride, Cl -> COCOc1ccccc1 + chlorine, ClCl", "type": "reverse of the chlorination of a saturated carbon", "heat_of_reaction_kcal_per_mol": 31.5, "gibbs_energy_of_reaction_kcal_per_mol": 30.6, "log10_k": -22.5}